A distorted molecule, calculated positions (Å) and forces (eV/Å, ±0.009). Atoms in the order of the SMILES, hydrogens last

NC/C=C/C=C\C=C/CC(=O)O:

Energy above the relaxed shape: 0.266 eV

Positions:
N1 3.218 0.526 -0.150
C2 2.222 1.381 0.507
C3 1.033 1.675 -0.355
C4 -0.203 1.239 -0.070
C5 -1.348 1.403 -0.946
C6 -2.587 0.782 -0.856
C7 -2.846 -0.231 0.231
C8 -2.149 -1.331 0.546
C9 -0.911 -1.809 -0.141
C10 0.296 -1.811 0.762
O11 0.298 -1.582 1.942
O12 1.423 -2.115 0.081
H13 2.741 -0.213 -0.653
H14 3.732 1.056 -0.842
H15 2.725 2.301 0.808
H16 1.886 0.888 1.420
H17 1.216 2.197 -1.290
H18 -0.368 0.712 0.864
H19 -1.242 2.102 -1.768
H20 -3.330 1.020 -1.478
H21 -3.775 -0.066 0.766
H22 -2.521 -1.959 1.346
H23 -0.677 -1.213 -1.022
H24 -1.041 -2.839 -0.482
H25 2.144 -2.095 0.726

Forces:
N1 0.000 0.000 -0.016
C2 -0.013 -0.005 0.017
C3 0.012 0.032 -0.061
C4 -0.323 -0.160 0.035
C5 -1.843 -0.363 -0.512
C6 5.166 -1.188 3.718
C7 -0.506 0.595 -0.867
C8 0.037 0.128 -0.129
C9 0.004 -0.001 -0.025
C10 -0.012 0.001 -0.010
O11 0.012 -0.003 0.000
O12 0.020 0.000 0.039
H13 -0.003 -0.012 0.000
H14 -0.002 0.006 0.012
H15 0.000 0.008 -0.004
H16 0.003 0.000 0.000
H17 -0.003 -0.004 0.004
H18 0.009 -0.007 0.018
H19 0.158 0.069 0.003
H20 -2.725 0.915 -2.326
H21 -0.004 -0.063 0.101
H22 0.040 0.074 0.034
H23 -0.007 0.000 0.002
H24 0.001 -0.021 -0.009
H25 -0.020 0.001 -0.025